Calculated bond strengths (gas phase, 298.15 K, ±2 kJ/mol)

CCc1cnc(N)cn1:

bond	radicals formed	bond dissociation enthalpy (kJ/mol)
C-H	CCc1[c]nc(N)cn1 + [H]	449.1
C-H	CCc1cnc(N)[c]n1 + [H]	440.5
C-N	CCc1cn[c]cn1 + [NH2]	437.9
C-H	[CH2]Cc1cnc(N)cn1 + [H]	428.0
C-C	[CH2]C + Nc1cn[c]cn1	421.0
N-H	CCc1cnc([NH])cn1 + [H]	392.2
C-H	C[CH]c1cnc(N)cn1 + [H]	363.0
C-C	[CH3] + [CH2]c1cnc(N)cn1	325.1

CCc1cnc(S)cn1:

bond	radicals formed	bond dissociation enthalpy (kJ/mol)
C-H	CCc1[c]nc(S)cn1 + [H]	450.3
C-H	CCc1cnc(S)[c]n1 + [H]	446.8
C-H	[CH2]Cc1cnc(S)cn1 + [H]	426.9
C-C	[CH2]C + Sc1cn[c]cn1	421.0
C-H	C[CH]c1cnc(S)cn1 + [H]	361.5
S-H	CCc1cnc([S])cn1 + [H]	354.8
C-S	CCc1cn[c]cn1 + [SH]	354.4
C-C	[CH3] + [CH2]c1cnc(S)cn1	325.8

COc1cnc(N)cn1:

bond	radicals formed	bond dissociation enthalpy (kJ/mol)
C-H	COc1[c]nc(N)cn1 + [H]	452.1
C-H	COc1cnc(N)[c]n1 + [H]	448.1
C-N	COc1cn[c]cn1 + [NH2]	436.2
C-O	C[O] + Nc1cn[c]cn1	430.6
C-H	[CH2]Oc1cnc(N)cn1 + [H]	410.3
N-H	COc1cnc([NH])cn1 + [H]	378.4
C-O	[CH3] + Nc1cnc([O])cn1	265.8

COc1cnc(O)cn1:

bond	radicals formed	bond dissociation enthalpy (kJ/mol)
C-O	COc1cn[c]cn1 + [OH]	475.5
C-H	COc1[c]nc(O)cn1 + [H]	456.4
C-H	COc1cnc(O)[c]n1 + [H]	456.1
C-O	C[O] + Oc1cn[c]cn1	433.2
C-H	[CH2]Oc1cnc(O)cn1 + [H]	411.6
O-H	COc1cnc([O])cn1 + [H]	374.4
C-O	[CH3] + [O]c1cnc(O)cn1	282.6

CSc1cnc(C)cn1:

bond	radicals formed	bond dissociation enthalpy (kJ/mol)
C-H	CSc1cnc(C)[c]n1 + [H]	449.5
C-H	CSc1[c]nc(C)cn1 + [H]	445.9
C-C	CSc1cn[c]cn1 + [CH3]	425.1
C-H	[CH2]Sc1cnc(C)cn1 + [H]	396.1
C-H	[CH2]c1cnc(SC)cn1 + [H]	375.0
C-S	C[S] + Cc1cn[c]cn1	352.9
C-S	[CH3] + Cc1cnc([S])cn1	304.1

CSc1cnc(F)cn1:

bond	radicals formed	bond dissociation enthalpy (kJ/mol)
C-F	CSc1cn[c]cn1 + [F]	523.6
C-H	CSc1cnc(F)[c]n1 + [H]	455.1
C-H	CSc1[c]nc(F)cn1 + [H]	454.2
C-H	[CH2]Sc1cnc(F)cn1 + [H]	397.1
C-S	C[S] + Fc1cn[c]cn1	356.8
C-S	[CH3] + Fc1cnc([S])cn1	304.1

CSc1cnc(N)cn1:

bond	radicals formed	bond dissociation enthalpy (kJ/mol)
C-H	CSc1[c]nc(N)cn1 + [H]	449.6
C-H	CSc1cnc(N)[c]n1 + [H]	445.4
C-N	CSc1cn[c]cn1 + [NH2]	438.3
C-H	[CH2]Sc1cnc(N)cn1 + [H]	394.4
N-H	CSc1cnc([NH])cn1 + [H]	378.9
C-S	C[S] + Nc1cn[c]cn1	353.3
C-S	[CH3] + Nc1cnc([S])cn1	284.9